Cube of single atoms of H, O and Si, Si7H6O6, calculated:

Start (Å):
Si (-0.04, -0.06, 0.08); O (1.42, 0.03, 0.04); H (2.73, -0.01, 0.04); Si (2.99, 1.33, 0.02); O (3.06, 2.69, -0.02); H (1.82, 2.93, -0.03); Si (0.49, 3.00, -0.01); O (-0.02, 2.05, 0.08); H (0.04, 0.08, 2.31); Si (2.09, 0.06, 2.99); O (3.00, 0.56, 3.10); H (3.12, 1.87, 2.98); Si (2.69, 3.01, 3.08); O (1.28, 3.04, 3.00); H (0.01, 2.88, 2.97); Si (0.06, 1.52, 2.99); O (2.92, 0.02, 1.39); H (2.89, 2.88, 1.49); Si (-0.01, 3.07, 1.46)

Relaxed: Si7H6O6
Energy released: 1689 kcal/mol, ±2%

Stick-man of single atoms of F and Li, Li9F9:

Start (Å):
Li 0.83 1.50 -0.02
F -0.89 1.50 0.03
Li -1.72 0.05 -0.05
F -0.91 -1.59 0.03
Li 0.97 -1.56 -0.09
F 0.02 -3.43 -0.00
Li 0.01 -5.49 0.11
F -0.08 -7.25 0.09
Li -4.24 -3.19 -0.03
F -2.44 -3.32 -0.01
Li 2.56 -2.27 -0.10
F 4.22 -1.31 -0.06
Li -2.94 -12.18 -0.01
F -2.08 -10.79 -0.00
Li -1.33 -9.32 -0.05
F 1.27 -9.32 -0.06
Li 2.13 -10.69 -0.04
F 3.17 -12.17 0.01

Relaxed: Li9F9
Energy released: 410 kcal/mol, ±2%

Relaxed positions (Å):
Li 0.19 0.35 0.03
F -1.26 1.33 0.07
Li -2.14 -0.09 0.06
F -0.95 -1.34 0.03
Li -0.34 -2.97 -0.01
F 1.51 -3.26 -0.07
Li 1.08 -4.98 -0.06
F 1.02 -6.73 -0.07
Li -0.84 -6.46 -0.01
F -0.74 -4.70 -0.00
Li 2.27 -1.71 -0.07
F 1.86 -0.10 -0.02
Li -1.40 -9.93 0.01
F -1.24 -8.18 0.00
Li 0.60 -8.44 -0.06
F 0.58 -10.19 -0.06
Li 0.01 -11.82 -0.03
F -1.67 -11.65 0.02

Tree of single atoms of H, O and Si, Si4H6O2:

Start (Å):
H -0.05 -0.00 -0.07
H -0.01 1.51 0.01
H -0.02 3.02 0.00
H -0.01 4.41 -0.02
H -0.04 5.72 0.01
H 0.02 7.39 0.04
Si -3.19 3.08 0.03
Si -1.56 2.69 -0.13
Si 1.62 2.60 -0.03
Si 3.15 3.08 -0.13
O -2.26 5.72 -0.03
O 2.13 5.76 -0.02

Relaxed: Si4HO2, 2 H2 (hydrogen) and H
Energy released: 2806 kJ/mol, ±2%